Heats of reaction (computed, gas phase, 298.15 K, ±3 kJ/mol)

{"reaction": "CSC1CCN(c2ccccc2)CC1 + chlorine (ClCl) = CSC1CCN(c2ccccc2)C(Cl)C1 + hydrogen chloride (Cl)", "type": "chlorination of a saturated carbon", "reaction_enthalpy_kj_per_mol": -149}
{"reaction": "CSC1CCN(c2ccccc2)CC1 + chlorine (ClCl) = CSC1CCN(c2ccccc2)CC1Cl + hydrogen chloride (Cl)", "type": "chlorination of a saturated carbon", "reaction_enthalpy_kj_per_mol": -126}
{"reaction": "CSN1CCC(Br)CC1 + hydrogen chloride (Cl) = CSN1CCC(Cl)CC1 + hydrogen bromide (Br)", "type": "exchange of bromine for chlorine", "reaction_enthalpy_kj_per_mol": 7}
{"reaction": "CSN1CCC(Br)CC1 = CSN1CC=CCC1 + hydrogen bromide (Br)", "type": "loss of hydrogen bromide", "reaction_enthalpy_kj_per_mol": 78}
{"reaction": "CSN1CCC(C#N)CC1 + chlorine (ClCl) = CSN1CCC(C#N)C(Cl)C1 + hydrogen chloride (Cl)", "type": "chlorination of a saturated carbon", "reaction_enthalpy_kj_per_mol": -122}
{"reaction": "CSN1CCC(C#N)CC1 + methane (C) = hydrogen cyanide (C#N) + CSN1CCC(C)CC1", "type": "exchange of groups with methane", "reaction_enthalpy_kj_per_mol": 37}
{"reaction": "CSN1CCC(C(=O)O)CC1 + chlorine (ClCl) = CSN1CCC(C(=O)O)C(Cl)C1 + hydrogen chloride (Cl)", "type": "chlorination of a saturated carbon", "reaction_enthalpy_kj_per_mol": -127}
{"reaction": "CSN1CCC(C(=O)O)CC1 = CSN1CCCCC1 + carbon dioxide (O=C=O)", "type": "loss of carbon dioxide", "reaction_enthalpy_kj_per_mol": -24}
{"reaction": "CSN1CCC(C(C)(C)C)CC1 + methane (C) = ethane (CC) + CSN1CCC(C(C)C)CC1", "type": "exchange of groups with methane", "reaction_enthalpy_kj_per_mol": 16}
{"reaction": "CSN1CCC(C(C)(C)C)CC1 + chlorine (ClCl) = CSN1CCC(C(C)(C)C)C(Cl)C1 + hydrogen chloride (Cl)", "type": "chlorination of a saturated carbon", "reaction_enthalpy_kj_per_mol": -113}
{"reaction": "CSN1CCC(C(C)=O)CC1 + hydroxylamine (NO) = CSN1CCC(C(C)=NO)CC1 + water (O)", "type": "oxime formation", "reaction_enthalpy_kj_per_mol": -47}
{"reaction": "CSN1CCC(C(C)=O)CC1 + methanol (CO) = COC(C)(O)C1CCN(SC)CC1", "type": "addition of methanol to the carbonyl group", "reaction_enthalpy_kj_per_mol": -35}